## Proton affinities of CC(=O)CC=Cc1cccc(F)c1 (computed, gas phase, 298.15 K, ±0.6 kcal/mol)

| ion formed | atom | proton affinity (kcal/mol) |
| --- | --- | --- |
| CC(=[OH+])CC=Cc1cccc(F)c1 | O | 202.2 |